Calculated electron affinities of radicals (isolated molecules, 298.15 K, machine-learned potential, ±2 kJ/mol):

radical,anion,electron affinity (kJ/mol)
[S]CC=CC1CC1,[S-]CC=CC1CC1,200.8
[O]CC1CCC(Br)C1,[O-]CC1CCC(Br)C1,219.0
O=C1CCC(Br)C[C]1Br,O=C1CCC(Br)C[C-]1Br,225.4
O=C1[CH]CC(Br)CC1Br,O=C1[CH-]CC(Br)CC1Br,230.6